Conformers, calculated (gas phase, atoms numbered as in the SMILES, hydrogens last, machine-learned potential, ±0.4 kJ/mol)

**COC(=O)[C@@H]1C[C@@]23SCC[C@H]2CCCNC[C@@H]3O[C@@H]1C**

conformer: shape | ΔE (kJ/mol)
1: C1-O2-C3-O4 -7°; O2-C3-C5-C6 -54°; C3 on C5 axial; S8 on C7 axial; C11 on C7 equatorial; C16 on C17 equatorial; C20 on C19 equatorial | 0.00
2: C1-O2-C3-O4 7°; O2-C3-C5-C6 124°; C3 on C5 axial; S8 on C7 axial; C11 on C7 equatorial; C16 on C17 equatorial; C20 on C19 equatorial | 1.38
3: C1-O2-C3-O4 7°; O2-C3-C5-C6 131°; C3 on C5 axial; S8 on C7 axial; C11 on C7 equatorial; C16 on C17 equatorial; C20 on C19 equatorial | 2.46
4: C1-O2-C3-O4 -7°; O2-C3-C5-C6 -52°; C3 on C5 axial; S8 on C7 axial; C11 on C7 equatorial; C16 on C17 equatorial; C20 on C19 equatorial | 5.02
5: C1-O2-C3-O4 6°; O2-C3-C5-C6 127°; C3 on C5 axial; S8 on C7 axial; C11 on C7 equatorial; C16 on C17 equatorial; C20 on C19 equatorial | 5.71

**COC(=O)[C@@H]1C[C@@]23SCC[C@H]2CCCNC[C@H]3O[C@@H]1C**

1: C1-O2-C3-O4 7°; O2-C3-C5-C6 119°; C3 on C5 axial; S8 on C7 axial; C11 on C7 equatorial; C16 on C17 axial; C20 on C19 equatorial | 0.00
2: C1-O2-C3-O4 -6°; O2-C3-C5-C6 -53°; C3 on C5 axial; S8 on C7 axial; C11 on C7 equatorial; C16 on C17 axial; C20 on C19 equatorial | 6.99

**COC(=O)[C@@H]1C[C@]23SCC[C@@H]2CCCNC[C@@H]3O[C@@H]1C**

1: C1-O2-C3-O4 1°; O2-C3-C5-C6 -168° | 0.00
2: C1-O2-C3-O4 -1°; O2-C3-C5-C6 21° | 4.73
3: C1-O2-C3-O4 1°; O2-C3-C5-C6 -172°; C3 on C5 equatorial; S8 on C7 axial; C11 on C7 equatorial; C16 on C17 axial; C20 on C19 axial | 9.21
4: C1-O2-C3-O4 2°; O2-C3-C5-C6 -167° | 9.34

**COC(=O)[C@@H]1C[C@@H]2[C@@H](N[C@@](Cl)(C(=O)OC)[C@H]2F)[C@H]1Cl**

1: C1-O2-C3-O4 1°; O2-C3-C5-C6 -125°; N9-C10-C12-O13 -10°; C10-C12-O14-C15 180° | 0.00
2: C1-O2-C3-O4 0°; O2-C3-C5-C6 71°; N9-C10-C12-O13 -9°; C10-C12-O14-C15 180° | 5.52
3: C1-O2-C3-O4 1°; O2-C3-C5-C6 -117°; N9-C10-C12-O13 153°; C10-C12-O14-C15 -177° | 6.01

**COC(=O)[C@@H]1C[C@@H]2[C@H](N[C@@](Cl)(C(=O)OC)[C@H]2F)[C@H]1Cl**

1: C1-O2-C3-O4 -1°; O2-C3-C5-C6 -84°; N9-C10-C12-O13 -13°; C10-C12-O14-C15 178° | 0.00
2: C1-O2-C3-O4 -1°; O2-C3-C5-C6 -84°; N9-C10-C12-O13 -134°; C10-C12-O14-C15 175° | 6.56
3: C1-O2-C3-O4 -1°; O2-C3-C5-C6 -84°; N9-C10-C12-O13 23°; C10-C12-O14-C15 -175°; hydrogen bond N9-H···O13 2.14 Å | 8.94
4: C1-O2-C3-O4 2°; O2-C3-C5-C6 -151°; N9-C10-C12-O13 -135°; C10-C12-O14-C15 174° | 9.10
5: C1-O2-C3-O4 0°; O2-C3-C5-C6 66°; N9-C10-C12-O13 -134°; C10-C12-O14-C15 175° | 11.77

**COC(=O)[C@@H]1C[C@H]2[C@@H](N[C@@](Cl)(C(=O)OC)[C@@H]2F)[C@@H]1Cl**

1: C1-O2-C3-O4 4°; O2-C3-C5-C6 -144°; N9-C10-C12-O13 -11°; C10-C12-O14-C15 179° | 0.00
2: C1-O2-C3-O4 4°; O2-C3-C5-C6 -143°; N9-C10-C12-O13 -12°; C10-C12-O14-C15 178° | 0.03
3: C1-O2-C3-O4 4°; O2-C3-C5-C6 -142°; N9-C10-C12-O13 -9°; C10-C12-O14-C15 178° | 0.05
4: C1-O2-C3-O4 4°; O2-C3-C5-C6 -143°; N9-C10-C12-O13 136°; C10-C12-O14-C15 -178° | 5.31
5: C1-O2-C3-O4 -5°; O2-C3-C5-C6 51°; N9-C10-C12-O13 -10°; C10-C12-O14-C15 178° | 5.45